# Conformers, calculated (isolated molecules, atoms numbered as in the SMILES, hydrogens last, ±0.004 eV)

## FC(F)[C@H]1CCCC[C@@H]2SCN[C@@H]21

| conformer | shape | energy above the lowest (eV) |
| --- | --- | --- |
| 1 | F1-C2-C4-C5 -55° | 0.000 |
| 2 | F1-C2-C4-C5 56° | 0.059 |
| 3 | F1-C2-C4-C5 -56° | 0.071 |
| 4 | F1-C2-C4-C5 167° | 0.144 |
| 5 | F1-C2-C4-C5 58° | 0.165 |

## FC(F)[C@H]1CCCCC[C@H]1NCc1ccccc1

| conformer | shape | energy above the lowest (eV) |
| --- | --- | --- |
| 1 | F1-C2-C4-C5 -52°; C9-C10-N11-C12 -68°; C10-N11-C12-C13 -56°; N11-C12-C13-C14 114° | 0.000 |
| 2 | F1-C2-C4-C5 -62°; C9-C10-N11-C12 -136°; C10-N11-C12-C13 -70°; N11-C12-C13-C14 -66° | 0.025 |
| 3 | F1-C2-C4-C5 -44°; C9-C10-N11-C12 -56°; C10-N11-C12-C13 -178°; N11-C12-C13-C14 39° | 0.029 |
| 4 | F1-C2-C4-C5 175°; C9-C10-N11-C12 -65°; C10-N11-C12-C13 179°; N11-C12-C13-C14 -120° | 0.071 |
| 5 | F1-C2-C4-C5 -70°; C9-C10-N11-C12 -92°; C10-N11-C12-C13 -74°; N11-C12-C13-C14 -45° | 0.072 |

## FC(F)[C@H]1CCCCC[C@@H]1NCc1ccccc1

| conformer | shape | energy above the lowest (eV) |
| --- | --- | --- |
| 1 | F1-C2-C4-C5 63°; C9-C10-N11-C12 69°; C10-N11-C12-C13 -175°; N11-C12-C13-C14 105° | 0.000 |
| 2 | F1-C2-C4-C5 -58°; C9-C10-N11-C12 115°; C10-N11-C12-C13 -61°; N11-C12-C13-C14 -74° | 0.051 |
| 3 | F1-C2-C4-C5 -58°; C9-C10-N11-C12 83°; C10-N11-C12-C13 -176°; N11-C12-C13-C14 -57° | 0.077 |
| 4 | F1-C2-C4-C5 160°; C9-C10-N11-C12 150°; C10-N11-C12-C13 -69°; N11-C12-C13-C14 -75° | 0.106 |
| 5 | F1-C2-C4-C5 -54°; C9-C10-N11-C12 60°; C10-N11-C12-C13 177°; N11-C12-C13-C14 -59° | 0.122 |

## FC(F)C1CCCCCCC1

| conformer | shape | energy above the lowest (eV) |
| --- | --- | --- |
| 1 | F1-C2-C4-C5 -57° | 0.000 |
| 2 | F1-C2-C4-C5 -56° | 0.033 |
| 3 | F1-C2-C4-C5 -57° | 0.053 |
| 4 | F1-C2-C4-C5 59° | 0.055 |